# Conformers (computed, gas phase, atoms numbered as in the SMILES, hydrogens last, machine-learned potential, ±0.1 kcal/mol)

## COc1ccc([C@H]2NC(=O)[C@@H]2OC(C)=O)cc1

conformer: shape | ΔE (kcal/mol)
- 1: C1-O2-C3-C4 -1°; C5-C6-C7-N8 -24°; C9-C11-O12-C13 -172°; C11-O12-C13-C14 -178° | 0.00
- 2: C1-O2-C3-C4 0°; C5-C6-C7-N8 -19°; C9-C11-O12-C13 -172°; C11-O12-C13-C14 -177° | 0.00
- 3: C1-O2-C3-C4 -179°; C5-C6-C7-N8 -23°; C9-C11-O12-C13 -171°; C11-O12-C13-C14 -176° | 0.02
- 4: C1-O2-C3-C4 -1°; C5-C6-C7-N8 -33°; C9-C11-O12-C13 -44°; C11-O12-C13-C14 176° | 0.41
- 5: C1-O2-C3-C4 -1°; C5-C6-C7-N8 -39°; C9-C11-O12-C13 126°; C11-O12-C13-C14 -178° | 1.02

## COc1ccc([C@H]2NC(=O)[C@H]2OC(F)(F)F)cc1

- 1: C1-O2-C3-C4 -179°; C5-C6-C7-N8 -38°; C9-C11-O12-C13 -163°; C11-O12-C13-F14 66° | 0.00
- 2: C1-O2-C3-C4 178°; C5-C6-C7-N8 144°; C9-C11-O12-C13 -164°; C11-O12-C13-F14 66° | 0.00

## COc1ccc([C@H]2NC(=O)[C@@H]2OC(F)(F)F)cc1

- 1: C1-O2-C3-C4 -180°; C5-C6-C7-N8 -34°; C9-C11-O12-C13 175°; C11-O12-C13-F14 58° | 0.00
- 2: C1-O2-C3-C4 180°; C5-C6-C7-N8 151°; C9-C11-O12-C13 173°; C11-O12-C13-F14 177° | 0.05

## COc1ccc([C@H]2NC(=O)[C@H]2[S@](C)=O)cc1

- 1: C1-O2-C3-C4 -178°; C5-C6-C7-N8 -11°; C9-C11-S12-C13 -69° | 0.00
- 2: C1-O2-C3-C4 -2°; C5-C6-C7-N8 -22°; C9-C11-S12-C13 -71° | 0.05
- 3: C1-O2-C3-C4 179°; C5-C6-C7-N8 169°; C9-C11-S12-C13 -70° | 0.06